Calculated proton affinities (isolated molecules, 298.15 K, machine-learned potential, ±0.5 kcal/mol)

**CC(N)C(=O)NCS(C)(=O)=O**

| ion formed | atom | proton affinity (kcal/mol) |
| --- | --- | --- |
| CC([NH3+])C(=O)NCS(C)(=O)=O | N | 221.0 |
| CC(N)C(=[OH+])NCS(C)(=O)=O | O | 215.8 |

**CC(=O)c1cc(Br)cc(CN)c1**

| ion formed | atom | proton affinity (kcal/mol) |
| --- | --- | --- |
| CC(=O)c1cc(Br)cc(C[NH3+])c1 | N | 216.3 |
| CC(=[OH+])c1cc(Br)cc(CN)c1 | O | 205.6 |